**Geometry and vibrations (calculated, gas phase, Å, at the energy minimum)**

O=C(NC[N+](=O)[O-])c1cccc(S)c1, C8H8N2O3S

Frequencies (harmonic, cm-1): 28, 42, 44, 72, 127, 140, 156, 192, 235, 306, 329, 353, 408, 426, 468, 509, 530, 561, 577, 670, 689, 713, 740, 771, 816, 854, 898, 912, 927, 939, 994, 1014, 1066, 1114, 1117, 1134, 1192, 1217, 1279, 1303, 1317, 1343, 1362, 1409, 1457, 1466, 1509, 1543, 1623, 1634, 1642, 1759, 2719, 3124, 3184, 3193, 3200, 3201, 3209, 3640
Zero-point energy: 415.1 kJ/mol
Entropy at 298.15 K (vibrations below 60 cm^-1 counted as 60): 485.5 J/(mol K)
Rotational constants (GHz): 1.432, 0.268, 0.245

22
C8H8N2O3S
O 0.0854 1.6945 -1.2150
C -0.2243 0.5713 -0.8755
N -0.5730 -0.3876 -1.8075
C -0.3850 -0.0840 -3.1698
N 1.0760 -0.1791 -3.6022
O 1.3116 0.2299 -4.7243
O 1.8760 -0.6727 -2.8305
C -0.2792 0.1435 0.5512
C -1.0145 -0.9595 0.9819
C -1.0191 -1.2917 2.3318
C -0.2970 -0.5363 3.2445
C 0.4343 0.5737 2.8141
S 1.3204 1.4916 4.0275
C 0.4364 0.9125 1.4654
H -0.4845 -1.3491 -1.5292
H -0.9076 -0.7799 -3.8178
H -0.6688 0.9388 -3.3855
H -1.6086 -1.5364 0.2876
H -1.5926 -2.1397 2.6767
H -0.3032 -0.8023 4.2927
H 1.8334 2.3933 3.1854
H 0.9838 1.7693 1.0984

O=C(NC[N+](=O)[O-])c1cccc([N+](=O)[O-])c1, C8H7N3O5

Frequencies (harmonic, cm-1): 28, 38, 46, 52, 76, 106, 146, 190, 252, 301, 322, 348, 376, 427, 447, 477, 521, 548, 560, 578, 663, 675, 711, 734, 744, 785, 828, 838, 899, 907, 935, 971, 1018, 1019, 1059, 1098, 1114, 1135, 1181, 1216, 1280, 1307, 1324, 1348, 1363, 1386, 1409, 1465, 1467, 1513, 1551, 1595, 1631, 1635, 1669, 1764, 3126, 3202, 3206, 3220, 3225, 3237, 3638
Zero-point energy: 424.3 kJ/mol
Entropy at 298.15 K (vibrations below 60 cm^-1 counted as 60): 500.9 J/(mol K)
Rotational constants (GHz): 1.169, 0.248, 0.220

23
C8H7N3O5
O 1.7911 -0.5310 1.6398
C 1.0411 -0.5668 0.6873
N 0.9508 -1.6811 -0.1197
C 1.6144 -2.8540 0.2949
N 0.8817 -3.5758 1.4219
O 1.4941 -4.4954 1.9313
O -0.2449 -3.2128 1.7029
C 0.1853 0.5937 0.3020
C -0.0474 1.5718 1.2693
C -0.8346 2.6765 0.9751
C -1.3899 2.8248 -0.2909
C -1.1350 1.8474 -1.2386
N -1.7009 1.9980 -2.5868
O -1.4758 1.1091 -3.3950
O -2.3607 2.9995 -2.8129
C -0.3587 0.7320 -0.9710
H 0.1129 -1.7922 -0.6636
H 2.5934 -2.6293 0.7004
H 1.6796 -3.5843 -0.5046
H 0.3992 1.4455 2.2447
H -1.0173 3.4267 1.7297
H -2.0026 3.6731 -0.5513
H -0.1758 0.0246 -1.7651